Conformers, computed (isolated molecules, atoms numbered as in the SMILES, hydrogens last, machine-learned potential, ±0.4 kJ/mol):

CO[C@H]1C=CCC[C@@H]1OC(C)=O

{"conformer": "1", "shape": "C1-O2-C3-C4 152°; C7-C8-O9-C10 157°; C8-O9-C10-C11 -179°", "relative_energy_kj_per_mol": 0.00}
{"conformer": "2", "shape": "C1-O2-C3-C4 84°; C7-C8-O9-C10 85°; C8-O9-C10-C11 178°", "relative_energy_kj_per_mol": 2.04}
{"conformer": "3", "shape": "C1-O2-C3-C4 -59°; C7-C8-O9-C10 136°; C8-O9-C10-C11 176°", "relative_energy_kj_per_mol": 2.21}
{"conformer": "4", "shape": "C1-O2-C3-C4 161°; C7-C8-O9-C10 83°; C8-O9-C10-C11 180°", "relative_energy_kj_per_mol": 2.93}
{"conformer": "5", "shape": "C1-O2-C3-C4 153°; C7-C8-O9-C10 82°; C8-O9-C10-C11 -179°", "relative_energy_kj_per_mol": 3.44}

CO[C@H]1C=CCC[C@H]1[N+](=O)[O-]

{"conformer": "1", "shape": "C1-O2-C3-C4 75°; C7-C8-N9-O10 2°", "relative_energy_kj_per_mol": 0.00}
{"conformer": "2", "shape": "C1-O2-C3-C4 162°; C7-C8-N9-O10 49°", "relative_energy_kj_per_mol": 8.41}
{"conformer": "3", "shape": "C1-O2-C3-C4 -56°; C7-C8-N9-O10 21°", "relative_energy_kj_per_mol": 9.11}
{"conformer": "4", "shape": "C1-O2-C3-C4 76°; C7-C8-N9-O10 -112°", "relative_energy_kj_per_mol": 14.03}
{"conformer": "5", "shape": "C1-O2-C3-C4 -52°; C7-C8-N9-O10 -122°", "relative_energy_kj_per_mol": 19.24}

CO[C@H]1C=CCC[C@H]1[SiH3]

{"conformer": "1", "shape": "C1-O2-C3-C4 66°", "relative_energy_kj_per_mol": 0.00}
{"conformer": "2", "shape": "C1-O2-C3-C4 163°", "relative_energy_kj_per_mol": 2.20}
{"conformer": "3", "shape": "C1-O2-C3-C4 -55°", "relative_energy_kj_per_mol": 7.52}